Bonds broken and formed, calculated (gas phase, 298.15 K, bond dissociation enthalpies in kcal/mol, ±0.5 kcal/mol):

CCC(C)CC(F)(F)F + N -> CN + CC(C)CC(F)(F)F: ΔH 10.3 kcal/mol
  broken: C-C in CCC(C)CC(F)(F)F 89.4, N-H in N 107.2
  formed: C-N in CN 84.2, C-H in CC(C)CC(F)(F)F 102.1

CCC(C)OP(=O)(OC)OC + S -> CCC(C)S + COP(=O)(O)OC: ΔH -2.1 kcal/mol
  broken: C-O in CCC(C)OP(=O)(OC)OC 94.7, S-H in S 90.9
  formed: C-S in CCC(C)S 74.0, O-H in COP(=O)(O)OC 113.7

CCCC(C)C(=O)OC + OO -> CCCO + COC(=O)C(C)O: ΔH -51.3 kcal/mol
  broken: C-C in CCCC(C)C(=O)OC 82.1, O-O in OO 50.1
  formed: C-O in CCCO 94.0, C-O in COC(=O)C(C)O 89.5

CCCC(C)C(F)(F)F + Br -> CCCC(C)Br + FC(F)F: ΔH 8.8 kcal/mol
  broken: C-C in CCCC(C)C(F)(F)F 99.9, Br-H in Br 87.2
  formed: C-Br in CCCC(C)Br 71.7, C-H in FC(F)F 106.6